**Calculated conformers (gas phase, atoms numbered as in the SMILES, hydrogens last, ±0.1 kcal/mol)**

C=C[C@H](O/C=C\c1ccc([N+](=O)[O-])cc1)[C@H]1CO1

{"conformer": "1", "shape": "C1-C2-C3-O4 -129°; C2-C3-O4-C5 159°; C3-O4-C5-C6 175°; C5-C6-C7-C8 -175°; C9-C10-N11-O12 0°", "delta_e_kcal_per_mol": 0.00}
{"conformer": "2", "shape": "C1-C2-C3-O4 -121°; C2-C3-O4-C5 71°; C3-O4-C5-C6 -175°; C5-C6-C7-C8 -178°; C9-C10-N11-O12 179°", "delta_e_kcal_per_mol": 0.14}
{"conformer": "3", "shape": "C1-C2-C3-O4 -127°; C2-C3-O4-C5 68°; C3-O4-C5-C6 172°; C5-C6-C7-C8 164°; C9-C10-N11-O12 179°", "delta_e_kcal_per_mol": 0.44}
{"conformer": "4", "shape": "C1-C2-C3-O4 -5°; C2-C3-O4-C5 158°; C3-O4-C5-C6 166°; C5-C6-C7-C8 180°; C9-C10-N11-O12 179°", "delta_e_kcal_per_mol": 0.47}
{"conformer": "5", "shape": "C1-C2-C3-O4 135°; C2-C3-O4-C5 157°; C3-O4-C5-C6 163°; C5-C6-C7-C8 3°; C9-C10-N11-O12 179°", "delta_e_kcal_per_mol": 1.01}

C=C[C@H](O/C=C\c1ccc([N+](=O)[O-])cc1)[C@@H]1CO1

{"conformer": "1", "shape": "C1-C2-C3-O4 -3°; C2-C3-O4-C5 166°; C3-O4-C5-C6 179°; C5-C6-C7-C8 171°; C9-C10-N11-O12 0°", "delta_e_kcal_per_mol": 0.00}
{"conformer": "2", "shape": "C1-C2-C3-O4 12°; C2-C3-O4-C5 173°; C3-O4-C5-C6 178°; C5-C6-C7-C8 12°; C9-C10-N11-O12 -180°", "delta_e_kcal_per_mol": 0.24}
{"conformer": "3", "shape": "C1-C2-C3-O4 2°; C2-C3-O4-C5 80°; C3-O4-C5-C6 -174°; C5-C6-C7-C8 179°; C9-C10-N11-O12 179°", "delta_e_kcal_per_mol": 0.36}
{"conformer": "4", "shape": "C1-C2-C3-O4 2°; C2-C3-O4-C5 82°; C3-O4-C5-C6 -167°; C5-C6-C7-C8 179°; C9-C10-N11-O12 -180°", "delta_e_kcal_per_mol": 0.36}
{"conformer": "5", "shape": "C1-C2-C3-O4 -121°; C2-C3-O4-C5 72°; C3-O4-C5-C6 -173°; C5-C6-C7-C8 8°; C9-C10-N11-O12 1°", "delta_e_kcal_per_mol": 0.52}

NCN1C[C@H](NC(=O)c2ccncc2NO)C[C@H]2CC[C@@H]21

{"conformer": "1", "shape": "H22-N1-C2-N3 94°; N1-C2-N3-C4 -61°; C4-C5-N6-C7 83°; C5-N6-C7-O8 8°; N6-C7-C9-C10 34°; C2 on N3 equatorial; N6 on C5 axial; C19 on C18 equatorial; C20 on C21 equatorial; hydrogen bond N15-H···O8 1.99 Å", "delta_e_kcal_per_mol": 0.00}
{"conformer": "2", "shape": "H22-N1-C2-N3 174°; N1-C2-N3-C4 175°; C4-C5-N6-C7 163°; C5-N6-C7-O8 -8°; N6-C7-C9-C10 -157°; C2 on N3 equatorial; N6 on C5 axial; C19 on C18 equatorial; C20 on C21 equatorial", "delta_e_kcal_per_mol": 0.72}
{"conformer": "3", "shape": "H22-N1-C2-N3 82°; N1-C2-N3-C4 174°; C4-C5-N6-C7 155°; C5-N6-C7-O8 -4°; N6-C7-C9-C10 -14°; C2 on N3 equatorial; N6 on C5 axial; C19 on C18 equatorial; C20 on C21 equatorial; hydrogen bond N15-H···O8 1.91 Å", "delta_e_kcal_per_mol": 0.85}
{"conformer": "4", "shape": "H22-N1-C2-N3 175°; N1-C2-N3-C4 176°; C4-C5-N6-C7 79°; C5-N6-C7-O8 1°; N6-C7-C9-C10 32°; hydrogen bond N15-H···O8 2.00 Å", "delta_e_kcal_per_mol": 3.70}
{"conformer": "5", "shape": "H22-N1-C2-N3 -172°; N1-C2-N3-C4 69°; C4-C5-N6-C7 88°; C5-N6-C7-O8 3°; N6-C7-C9-C10 35°; hydrogen bond N15-H···O8 2.00 Å", "delta_e_kcal_per_mol": 3.96}

NCN1C[C@H](NC(=O)c2ccncc2NO)C[C@@H]2CC[C@H]21

{"conformer": "1", "shape": "H22-N1-C2-N3 -144°; N1-C2-N3-C4 61°; C4-C5-N6-C7 85°; C5-N6-C7-O8 2°; N6-C7-C9-C10 33°; C2 on N3 equatorial; N6 on C5 equatorial; C19 on C18 equatorial; C20 on C21 equatorial; hydrogen bond N15-H···O8 1.99 Å", "delta_e_kcal_per_mol": 0.00}
{"conformer": "2", "shape": "H22-N1-C2-N3 -62°; N1-C2-N3-C4 62°; C4-C5-N6-C7 155°; C5-N6-C7-O8 -4°; N6-C7-C9-C10 17°; C2 on N3 equatorial; N6 on C5 equatorial; C19 on C18 equatorial; C20 on C21 equatorial; hydrogen bond N15-H···O8 1.93 Å", "delta_e_kcal_per_mol": 0.69}
{"conformer": "3", "shape": "H22-N1-C2-N3 -69°; N1-C2-N3-C4 -68°; C4-C5-N6-C7 92°; C5-N6-C7-O8 3°; N6-C7-C9-C10 20°; C2 on N3 equatorial; N6 on C5 equatorial; C19 on C18 equatorial; C20 on C21 equatorial; hydrogen bond N15-H···O8 1.93 Å", "delta_e_kcal_per_mol": 0.78}
{"conformer": "4", "shape": "H22-N1-C2-N3 -61°; N1-C2-N3-C4 62°; C4-C5-N6-C7 -68°; C5-N6-C7-O8 3°; N6-C7-C9-C10 -17°; C2 on N3 equatorial; N6 on C5 equatorial; C19 on C18 equatorial; C20 on C21 equatorial; hydrogen bond N15-H···O8 1.92 Å", "delta_e_kcal_per_mol": 1.86}
{"conformer": "5", "shape": "H22-N1-C2-N3 -152°; N1-C2-N3-C4 60°; C4-C5-N6-C7 151°; C5-N6-C7-O8 -2°; N6-C7-C9-C10 -39°; C2 on N3 equatorial; N6 on C5 equatorial; C19 on C18 equatorial; C20 on C21 equatorial; hydrogen bond O16-H···O8 1.90 Å", "delta_e_kcal_per_mol": 2.17}

NCN1C[C@H](NC(=O)c2ccncc2NO)C[C@@H]2CC[C@@H]21

{"conformer": "1", "shape": "H22-N1-C2-N3 67°; N1-C2-N3-C4 175°; C4-C5-N6-C7 85°; C5-N6-C7-O8 4°; N6-C7-C9-C10 34°; hydrogen bond N15-H···O8 2.00 Å", "delta_e_kcal_per_mol": 0.00}
{"conformer": "2", "shape": "H22-N1-C2-N3 -165°; N1-C2-N3-C4 70°; C4-C5-N6-C7 150°; C5-N6-C7-O8 -3°; N6-C7-C9-C10 -33°; hydrogen bond N15-H···O8 1.98 Å", "delta_e_kcal_per_mol": 0.14}
{"conformer": "3", "shape": "H22-N1-C2-N3 68°; N1-C2-N3-C4 175°; C4-C5-N6-C7 157°; C5-N6-C7-O8 -7°; N6-C7-C9-C10 29°; hydrogen bond N15-H···O8 1.98 Å", "delta_e_kcal_per_mol": 0.25}
{"conformer": "4", "shape": "H22-N1-C2-N3 52°; N1-C2-N3-C4 73°; C4-C5-N6-C7 155°; C5-N6-C7-O8 -7°; N6-C7-C9-C10 29°; hydrogen bond N15-H···O8 1.99 Å", "delta_e_kcal_per_mol": 0.39}
{"conformer": "5", "shape": "H22-N1-C2-N3 172°; N1-C2-N3-C4 -64°; C4-C5-N6-C7 85°; C5-N6-C7-O8 -1°; N6-C7-C9-C10 19°; C2 on N3 equatorial; N6 on C5 equatorial; C19 on C18 axial; C20 on C21 axial; hydrogen bond N15-H···O8 1.92 Å", "delta_e_kcal_per_mol": 0.48}

CS(=O)(=O)C[C@H](CN)C1CCC1

{"conformer": "1", "shape": "C1-S2-C5-C6 -52°; S2-C5-C6-C7 -57°; C5-C6-C7-N8 -50°; C6-C7-N8-H21 89°; C5-C6-C9-C10 -63°", "delta_e_kcal_per_mol": 0.00}
{"conformer": "2", "shape": "C1-S2-C5-C6 113°; S2-C5-C6-C7 -90°; C5-C6-C7-N8 54°; C6-C7-N8-H21 173°; C5-C6-C9-C10 -169°", "delta_e_kcal_per_mol": 0.87}
{"conformer": "3", "shape": "C1-S2-C5-C6 -166°; S2-C5-C6-C7 -57°; C5-C6-C7-N8 -52°; C6-C7-N8-H21 72°; C5-C6-C9-C10 -168°", "delta_e_kcal_per_mol": 0.98}
{"conformer": "4", "shape": "C1-S2-C5-C6 172°; S2-C5-C6-C7 -116°; C5-C6-C7-N8 48°; C6-C7-N8-H21 170°; C5-C6-C9-C10 -169°", "delta_e_kcal_per_mol": 1.02}
{"conformer": "5", "shape": "C1-S2-C5-C6 -171°; S2-C5-C6-C7 -77°; C5-C6-C7-N8 86°; C6-C7-N8-H21 -72°; C5-C6-C9-C10 -169°; hydrogen bond N8-H···O4 2.10 Å", "delta_e_kcal_per_mol": 2.30}